**Conformers (computed, gas phase, atoms numbered as in the SMILES, hydrogens last, from a machine-learned potential, ±0.004 eV)**

C#CCC(=O)CC(=O)C=C:

conformer: shape, relative energy (eV)
- 1: C2-C3-C4-O5 -150°; C3-C4-C6-C7 59°; C4-C6-C7-O8 11°; C6-C7-C9-C10 1°, 0.000
- 2: C2-C3-C4-O5 115°; C3-C4-C6-C7 -81°; C4-C6-C7-O8 89°; C6-C7-C9-C10 10°, 0.014
- 3: C2-C3-C4-O5 148°; C3-C4-C6-C7 -61°; C4-C6-C7-O8 -6°; C6-C7-C9-C10 179°, 0.021

C#CCC(=O)CC(=O)CC(=O)O:

- 1: C2-C3-C4-O5 124°; C3-C4-C6-C7 -109°; C4-C6-C7-O8 147°; C6-C7-C9-C10 81°; C7-C9-C10-O11 -5°, 0.000
- 2: C2-C3-C4-O5 -150°; C3-C4-C6-C7 50°; C4-C6-C7-O8 27°; C6-C7-C9-C10 -59°; C7-C9-C10-O11 3°, 0.022
- 3: C2-C3-C4-O5 122°; C3-C4-C6-C7 -95°; C4-C6-C7-O8 90°; C6-C7-C9-C10 -71°; C7-C9-C10-O11 6°, 0.031
- 4: C2-C3-C4-O5 150°; C3-C4-C6-C7 -63°; C4-C6-C7-O8 4°; C6-C7-C9-C10 -65°; C7-C9-C10-O11 9°, 0.033

C#CCC(=O)CC(=O)CCO:

- 1: C2-C3-C4-O5 160°; C3-C4-C6-C7 -55°; C4-C6-C7-O8 -20°; C6-C7-C9-C10 175°; C7-C9-C10-O11 65°; hydrogen bond O11-H···O8 2.20 Å, 0.000
- 2: C2-C3-C4-O5 153°; C3-C4-C6-C7 -52°; C4-C6-C7-O8 -24°; C6-C7-C9-C10 180°; C7-C9-C10-O11 -64°; hydrogen bond O11-H···O8 2.21 Å, 0.006
- 3: C2-C3-C4-O5 121°; C3-C4-C6-C7 -92°; C4-C6-C7-O8 86°; C6-C7-C9-C10 171°; C7-C9-C10-O11 64°; hydrogen bond O11-H···O8 2.18 Å, 0.029
- 4: C2-C3-C4-O5 141°; C3-C4-C6-C7 -167°; C4-C6-C7-O8 101°; C6-C7-C9-C10 171°; C7-C9-C10-O11 64°; hydrogen bond O11-H···O8 2.15 Å, 0.037
- 5: C2-C3-C4-O5 116°; C3-C4-C6-C7 -88°; C4-C6-C7-O8 84°; C6-C7-C9-C10 177°; C7-C9-C10-O11 -62°; hydrogen bond O11-H···O8 2.20 Å, 0.045

C#CCC(=O)CC(=O)CF:

- 1: C2-C3-C4-O5 -145°; C3-C4-C6-C7 163°; C4-C6-C7-O8 118°; C6-C7-C9-F10 -13°, 0.000
- 2: C2-C3-C4-O5 -154°; C3-C4-C6-C7 58°; C4-C6-C7-O8 12°; C6-C7-C9-F10 -4°, 0.005
- 3: C2-C3-C4-O5 152°; C3-C4-C6-C7 -60°; C4-C6-C7-O8 -8°; C6-C7-C9-F10 -1°, 0.006
- 4: C2-C3-C4-O5 143°; C3-C4-C6-C7 -179°; C4-C6-C7-O8 112°; C6-C7-C9-F10 -13°, 0.015

C#CCC(=O)CC(=O)NC(C)=O:

- 1: C2-C3-C4-O5 -10°; C3-C4-C6-C7 160°; C4-C6-C7-O8 114°; C6-C7-N9-C10 1°; C7-N9-C10-C11 176°, 0.000
- 2: C2-C3-C4-O5 -9°; C3-C4-C6-C7 160°; C4-C6-C7-O8 115°; C6-C7-N9-C10 -1°; C7-N9-C10-C11 176°, 0.001
- 3: C2-C3-C4-O5 127°; C3-C4-C6-C7 127°; C4-C6-C7-O8 -140°; C6-C7-N9-C10 177°; C7-N9-C10-C11 -3°; hydrogen bond N9-H···O5 2.03 Å, 0.015
- 4: C2-C3-C4-O5 -152°; C3-C4-C6-C7 52°; C4-C6-C7-O8 24°; C6-C7-N9-C10 -179°; C7-N9-C10-C11 2°, 0.020
- 5: C2-C3-C4-O5 -153°; C3-C4-C6-C7 60°; C4-C6-C7-O8 10°; C6-C7-N9-C10 -1°; C7-N9-C10-C11 180°, 0.028

C#CCC(=O)CC(=O)OC(C)=O:

- 1: C2-C3-C4-O5 141°; C3-C4-C6-C7 -160°; C4-C6-C7-O8 -133°; C6-C7-O9-C10 18°; C7-O9-C10-C11 -162°, 0.000
- 2: C2-C3-C4-O5 -150°; C3-C4-C6-C7 49°; C4-C6-C7-O8 24°; C6-C7-O9-C10 172°; C7-O9-C10-C11 -42°, 0.037
- 3: C2-C3-C4-O5 145°; C3-C4-C6-C7 -171°; C4-C6-C7-O8 -103°; C6-C7-O9-C10 -161°; C7-O9-C10-C11 40°, 0.038
- 4: C2-C3-C4-O5 142°; C3-C4-C6-C7 -174°; C4-C6-C7-O8 96°; C6-C7-O9-C10 162°; C7-O9-C10-C11 -44°, 0.041
- 5: C2-C3-C4-O5 -152°; C3-C4-C6-C7 53°; C4-C6-C7-O8 18°; C6-C7-O9-C10 -171°; C7-O9-C10-C11 42°, 0.059